Acidities, calculated (gas phase, 298.15 K, ±1.9 kJ/mol):

**CCc1coc(N)n1**

ion formed: atom; deprotonation enthalpy (kJ/mol)
- CCc1coc([NH-])n1: N; 1496

**CCc1coc(O)n1**

- CCc1coc([O-])n1: O; 1400

**CCc1coc(S)n1**

- CCc1coc([S-])n1: S; 1387

**CCc1nc(CN)co1**

- CCc1nc(C[NH-])co1: N; 1654

**CCc1nc(CO)co1**

- CCc1nc(C[O-])co1: O; 1554

**CCc1nc(N)co1**

- CCc1nc([NH-])co1: N; 1556